Calculated enthalpies of isomers (gas phase, 298.15 K)

**C9H10N2O (±0.5 kcal/mol)**

isomer: enthalpy above the lowest of these (kcal/mol)
OCCc1ccc2cc[nH]c2n1: 0.0
N#C[C@@H](O)Cc1ccc(N)cc1: 9.7
OCCn1cc2ccccc2n1: 18.9
COCNc1cccc(C#N)c1: 21.7
CC#Cc1ccc(NC(C)=O)[nH]1: 28.8
C#CCc1ccnc(COC)n1: 61.0

**C9H8N2O6 (±0.7 kcal/mol)**

O=C(O)[C@@H](C[N+](=O)[O-])c1ccc([N+](=O)[O-])cc1: 0.0
O=C(Cc1ccc([N+](=O)[O-])cc1)OC[N+](=O)[O-]: 10.7

**C7H12BrNO5S (±0.2 kcal/mol)**

COC(=O)[C@@H]1[C@@H](Br)OCC[C@@H]1S(N)(=O)=O: 0.0
COC(=O)[C@@H]1[C@H](Br)OCC[C@H]1S(N)(=O)=O: 2.1
COC(=O)[C@H]1[C@H](Br)OCC[C@@H]1S(N)(=O)=O: 2.2
COC(=O)[C@@H]1[C@H](Br)OCC[C@@H]1S(N)(=O)=O: 4.8

**C5H9NO (±0.17 kcal/mol)**

CC/N=C/CC=O: 0.0
CC/N=C\CC=O: 4.5